# Calculated deprotonation enthalpies (isolated molecules, 298.15 K, machine-learned potential, ±1.9 kJ/mol)

## FCSCS

{"ion_formed": "FCSC[S-]", "atom": "S", "deprotonation_enthalpy_kj_per_mol": 1428}

## N#CCCSCCCO

{"ion_formed": "N#C[CH-]CSCCCO", "atom": "C", "deprotonation_enthalpy_kj_per_mol": 1479}
{"ion_formed": "N#CCCSCCC[O-]", "atom": "O", "deprotonation_enthalpy_kj_per_mol": 1501}

## N#CCCSCCN

{"ion_formed": "N#C[CH-]CSCCN", "atom": "C", "deprotonation_enthalpy_kj_per_mol": 1521}
{"ion_formed": "N#CCCSCC[NH-]", "atom": "N", "deprotonation_enthalpy_kj_per_mol": 1574}

## N#CCCSCN

{"ion_formed": "N#C[CH-]CSCN", "atom": "C", "deprotonation_enthalpy_kj_per_mol": 1506}

## N#CCSCBr

{"ion_formed": "N#C[CH-]SCBr", "atom": "C", "deprotonation_enthalpy_kj_per_mol": 1459}

## N#CCSCC(=O)O

{"ion_formed": "N#CCSCC(=O)[O-]", "atom": "O", "deprotonation_enthalpy_kj_per_mol": 1381}
{"ion_formed": "N#CCS[CH-]C(=O)O", "atom": "C", "deprotonation_enthalpy_kj_per_mol": 1440}
{"ion_formed": "N#C[CH-]SCC(=O)O", "atom": "C", "deprotonation_enthalpy_kj_per_mol": 1448}